Geometry (computed, gas phase, Å, at the energy minimum):

23
C9H10BrNO2
H 0.942 1.240 3.833
Br -0.407 3.446 3.744
H 0.382 0.711 -1.545
N 1.253 0.841 2.953
C 0.855 1.549 1.992
C -1.018 -0.497 -2.633
H -1.153 0.249 -3.404
C -1.728 -1.687 -2.687
H -0.520 -3.111 0.154
C -0.135 -0.234 -1.587
H -2.100 -3.564 -1.707
C -0.674 -2.390 -0.635
H -2.414 -1.877 -3.500
O 0.880 -1.052 0.481
C -1.553 -2.632 -1.679
H 2.498 -0.193 1.253
H 2.253 0.109 -0.512
H -0.911 2.619 1.465
C 0.026 2.806 1.980
C 0.037 -1.192 -0.593
H 0.562 3.599 1.469
O 1.143 1.254 0.696
C 1.782 0.006 0.464

Structure: N=C(CBr)OCOc1ccccc1

22
C9H9BrFNO
H -1.474 -0.892 1.359
H -1.615 0.635 -3.141
H 1.354 1.247 3.634
C -0.453 -1.099 1.049
N -1.139 1.435 1.635
H -0.160 -2.094 1.372
C -0.292 -0.958 -0.435
O 0.441 -0.223 1.769
H 1.369 -2.313 -0.525
Br 0.643 3.575 3.178
H 1.989 1.810 2.081
C 0.038 -0.715 -3.166
C -0.973 -0.002 -2.550
C 1.107 1.764 2.712
C 0.716 -1.663 -1.092
C 0.892 -1.548 -2.465
H -1.906 0.428 -0.665
C 0.003 1.030 1.992
H 1.663 -2.091 -2.990
H -1.266 2.402 1.918
F 0.196 -0.600 -4.495
C -1.134 -0.129 -1.176

Structure: N=C(CBr)OCc1ccc(F)cc1

22
C8H9NO4
C 0.818 0.861 -1.462
O 1.256 -1.171 3.367
O -1.356 0.873 -2.522
H 1.722 0.264 -1.535
O 0.602 1.229 -0.088
C 0.536 0.828 2.183
C -0.612 -1.202 -2.168
H -0.523 1.090 2.202
H 1.474 -1.419 1.340
N 1.328 -0.864 0.503
H 1.067 1.769 2.324
H -3.178 0.450 -3.402
H 0.941 1.807 -1.981
C 0.874 0.270 0.825
H 0.695 -0.012 5.230
C -2.298 0.007 -2.975
C 0.816 -0.050 3.369
C -1.900 -1.276 -2.788
H 0.019 -2.009 -1.844
C -0.329 0.118 -2.031
O 0.499 0.596 4.506
H -2.451 -2.159 -3.056

Structure: N=C(CC(=O)O)OCc1ccco1

24
C9H10N2O3
C 0.682 1.547 0.758
C -1.209 2.721 1.640
O 1.266 -0.461 -0.474
C 1.139 1.443 2.069
H -1.339 -0.550 -2.212
H 1.207 1.426 -1.321
N -0.779 2.626 2.901
H -0.929 2.290 -0.452
C 0.381 1.992 3.094
N -0.598 -0.042 -1.739
H 0.065 -2.674 -0.067
O -1.885 -2.508 -2.472
H 2.074 0.946 2.290
O -0.880 -4.370 -1.755
H -2.151 3.236 1.499
C -0.994 -3.034 -1.858
H 1.069 -2.767 -1.478
C 1.471 0.958 -0.376
C -0.525 2.204 0.546
H -1.623 -4.748 -2.244
C 0.125 -2.363 -1.111
H 2.537 1.063 -0.191
H 0.720 1.925 4.120
C 0.177 -0.859 -1.170

Structure: N=C(CC(=O)O)OCc1ccncc1

18
C5H7F4NO
C 1.456 2.199 -0.013
F 0.264 2.551 -0.499
C -2.614 -1.361 -0.005
H 2.365 -0.695 -0.906
O -0.500 -0.363 0.309
F 2.288 2.069 -1.054
H -3.182 -2.063 -0.614
C 1.385 0.934 0.806
C -1.167 -1.417 -0.386
H 2.397 0.698 1.126
N 1.392 -0.965 -0.810
H -3.012 -0.355 -0.133
C 0.802 -0.215 0.022
F -2.777 -1.717 1.323
H -0.722 -2.373 -0.113
H 0.770 1.139 1.678
F 1.906 3.214 0.730
H -1.051 -1.280 -1.462

Structure: N=C(CC(F)(F)F)OCCF

19
C5H8F3NO2
C 0.444 -0.722 -2.553
H -1.578 -1.014 -2.031
N -0.279 -1.258 0.451
H 0.967 1.718 2.947
F 0.804 -1.983 -2.276
O 1.015 -0.278 2.745
H -0.230 -2.118 -0.083
C -0.788 -0.306 -1.790
C 0.812 0.983 2.158
C -0.556 -0.271 -0.299
H 0.673 -0.920 2.106
F 1.488 0.060 -2.274
H -1.291 0.521 2.093
C -0.586 1.182 1.588
O -0.683 0.974 0.162
H 1.540 1.190 1.365
F 0.226 -0.654 -3.868
H -1.076 0.680 -2.141
H -0.903 2.215 1.700

Structure: N=C(CC(F)(F)F)OCCO